Computed geometry and vibrations (isolated molecules, Å, at the energy minimum)

CN(C)C/C=N\CO, C5H12N2O

20
C5H12N2O
C -1.47 -0.81 0.61
H -0.76 1.67 0.75
H 0.54 -0.36 2.79
N -1.07 -1.08 1.79
H -0.22 -1.50 -0.98
H -1.43 -0.30 -1.45
O 1.27 -1.43 1.17
H 1.84 1.31 -1.72
C 0.31 -1.23 2.17
H 0.40 0.85 -2.65
H 1.52 -0.40 -2.06
H 1.26 -0.63 0.62
H 0.54 2.48 -0.12
N 0.33 0.46 -0.56
H -2.55 -0.74 0.50
H 0.35 -2.11 2.82
C 1.06 0.56 -1.82
H -0.97 2.09 -0.96
C -0.70 -0.58 -0.68
C -0.25 1.74 -0.21

Frequencies (harmonic, cm-1): 59, 119, 131, 204, 254, 261, 282, 340, 395, 412, 425, 569, 744, 792, 834, 868, 927, 992, 1047, 1064, 1066, 1082, 1112, 1126, 1189, 1216, 1297, 1304, 1321, 1394, 1400, 1435, 1444, 1470, 1489, 1494, 1494, 1503, 1510, 1514, 1521, 1720, 2958, 2964, 2969, 2999, 3084, 3085, 3091, 3094, 3106, 3131, 3137, 3523
Zero-point energy: 111.5 kcal/mol
Entropy at 298.15 K (vibrations below 60 cm^-1 counted as 60): 386.3 J/(mol K)
Rotational constants (GHz): 3.110, 1.481, 1.279

CN(C)C/C=N\CS, C5H12N2S

20
C5H12N2S
H -2.24 -0.16 -1.00
S -2.00 1.95 -2.00
N -0.53 -0.36 -2.25
H 1.48 -2.04 1.93
H -1.62 2.10 -3.27
C 0.36 -0.24 -1.34
H 2.01 0.10 2.83
C 0.25 0.40 0.02
H 0.70 -2.17 0.35
H 1.62 1.57 1.92
H 1.35 -0.62 -1.57
H 0.50 1.45 -0.09
C 0.76 -1.58 1.26
N 1.18 -0.22 0.95
H -0.23 -1.60 1.74
H -0.79 0.36 0.40
C 1.28 0.56 2.16
H 0.32 0.63 2.70
C -1.87 0.14 -1.98
H -2.53 -0.26 -2.74

Frequencies (harmonic, cm-1): 37, 58, 98, 169, 227, 235, 262, 281, 339, 385, 412, 454, 488, 616, 697, 805, 854, 892, 971, 1027, 1049, 1071, 1078, 1104, 1124, 1186, 1208, 1244, 1302, 1308, 1315, 1359, 1406, 1445, 1462, 1480, 1492, 1502, 1506, 1506, 1518, 1708, 2705, 2938, 2939, 2947, 3042, 3062, 3079, 3080, 3111, 3126, 3129, 3135
Zero-point energy: 107.2 kcal/mol
Entropy at 298.15 K (vibrations below 60 cm^-1 counted as 60): 412.8 J/(mol K)
Rotational constants (GHz): 3.281, 0.795, 0.699

CN(C)C/C=N\Cc1ccccc1, C11H16N2

29
C11H16N2
N 0.45 2.04 -1.39
H 1.57 3.01 0.05
H -1.25 0.75 0.32
C 1.45 0.94 0.58
N -2.09 -0.45 -1.21
C 2.33 0.17 -0.19
H -0.15 -1.07 -1.72
H -2.51 1.51 -0.66
C 0.84 2.20 0.02
H 3.55 -1.58 -0.29
H -0.89 1.31 -2.70
C 2.58 -1.40 1.62
H -3.00 -1.08 0.61
H -4.05 -0.21 -0.53
C 2.88 -0.99 0.32
C 1.72 -0.64 2.39
C -1.01 -1.42 -1.13
H 1.48 -0.95 3.40
H -1.34 -2.37 -1.55
H -0.67 -1.59 -0.10
H 0.48 1.11 2.48
C -0.64 1.44 -1.65
H 3.02 -2.31 2.02
C -1.65 0.84 -0.70
C 1.16 0.53 1.87
H -3.57 -1.87 -0.86
H -0.00 2.51 0.65
C -3.24 -0.92 -0.45
H 2.55 0.48 -1.20

Frequencies (harmonic, cm-1): 24, 32, 53, 90, 127, 174, 241, 263, 284, 308, 340, 382, 407, 409, 416, 476, 495, 592, 627, 633, 710, 749, 792, 863, 864, 895, 923, 986, 990, 1006, 1011, 1017, 1026, 1050, 1069, 1071, 1099, 1109, 1123, 1173, 1189, 1199, 1207, 1222, 1248, 1307, 1312, 1321, 1348, 1363, 1372, 1408, 1444, 1469, 1485, 1486, 1490, 1503, 1505, 1516, 1519, 1533, 1632, 1653, 1715, 2941, 2948, 2977, 3032, 3048, 3075, 3078, 3080, 3103, 3122, 3127, 3166, 3180, 3189, 3197, 3206
Zero-point energy: 158.4 kcal/mol
Entropy at 298.15 K (vibrations below 60 cm^-1 counted as 60): 468.6 J/(mol K)
Rotational constants (GHz): 1.141, 0.562, 0.469

CN(C)C/N=C/CBr, C5H11BrN2

19
C5H11BrN2
H 1.85 0.02 1.46
H 0.71 -1.86 -0.94
Br 1.62 3.05 1.87
C 2.27 1.92 0.42
H -1.53 0.71 0.62
H -1.15 -1.54 -2.30
H -1.37 0.16 -1.86
H 3.35 1.89 0.54
C -1.60 -0.87 -1.57
H -1.33 -0.64 1.75
C -1.72 -0.36 0.77
C 1.65 0.57 0.54
N 0.91 0.12 -0.38
H -2.68 -1.01 -1.59
C 0.32 -1.20 -0.16
H 0.62 -1.60 0.82
H -2.80 -0.53 0.77
H 1.99 2.40 -0.51
N -1.11 -1.21 -0.24

Frequencies (harmonic, cm-1): 24, 67, 104, 128, 217, 246, 255, 291, 334, 392, 421, 516, 595, 646, 846, 877, 958, 1009, 1042, 1074, 1086, 1101, 1122, 1189, 1192, 1225, 1238, 1329, 1360, 1378, 1399, 1442, 1468, 1474, 1488, 1493, 1501, 1512, 1527, 1717, 2977, 2990, 2994, 3018, 3074, 3080, 3087, 3106, 3118, 3121, 3189
Zero-point energy: 101.6 kcal/mol
Entropy at 298.15 K (vibrations below 60 cm^-1 counted as 60): 417.1 J/(mol K)
Rotational constants (GHz): 3.172, 0.493, 0.459